# Bonds broken and formed, calculated (isolated molecules, 298.15 K, bond dissociation enthalpies in kJ/mol, from a machine-learned potential, ±2 kJ/mol)

N#CN1CCC(C(=O)O)CC1 + ClCl (chlorine) → N#CN1CCC(C(=O)O)C(Cl)C1 + Cl (hydrogen chloride); broken C-H in N#CN1CCC(C(=O)O)CC1 424.1, Cl-Cl in ClCl (chlorine) 242.0; formed C-Cl in N#CN1CCC(C(=O)O)C(Cl)C1 356.3, H-Cl in Cl (hydrogen chloride) 431.1; ΔH 666.1 - 787.4 = -121.3 kJ/mol

N#CN1CCC(CN)CC1 + Cl (hydrogen chloride) → NCl + CC1CCN(C#N)CC1; broken N-C in N#CN1CCC(CN)CC1 361.1, Cl-H in Cl (hydrogen chloride) 431.1; formed N-Cl in NCl 256.4, C-H in CC1CCN(C#N)CC1 428.2; ΔH 792.2 - 684.6 = 107.6 kJ/mol

N#CN1CCC(CO)CC1 + Cl (hydrogen chloride) → N#CN1CCC(Cl)CC1 + CO (methanol); broken C-C in N#CN1CCC(CO)CC1 361.1, Cl-H in Cl (hydrogen chloride) 431.1; formed C-Cl in N#CN1CCC(Cl)CC1 357.2, C-H in CO (methanol) 401.6; ΔH 792.2 - 758.8 = 33.4 kJ/mol